Conformers (computed, isolated molecules, atoms numbered as in the SMILES, hydrogens last, machine-learned potential, ±0.4 kJ/mol)

**Brc1nnc(NC[C@@H]2OCS[C@H]3SCC[C@H]32)o1**

conformer: shape | relative energy (kJ/mol)
1: N4-C5-N6-C7 10°; C5-N6-C7-C8 95°; N6-C7-C8-O9 58° | 0.0
2: N4-C5-N6-C7 -14°; C5-N6-C7-C8 -75°; N6-C7-C8-O9 -64° | 0.2
3: N4-C5-N6-C7 -14°; C5-N6-C7-C8 -76°; N6-C7-C8-O9 -54°; C7 on C8 axial; S13 on C12 equatorial; C15 on C16 axial | 3.0
4: N4-C5-N6-C7 16°; C5-N6-C7-C8 -172°; N6-C7-C8-O9 -59° | 3.4
5: N4-C5-N6-C7 -16°; C5-N6-C7-C8 172°; N6-C7-C8-O9 53° | 4.1

**Brc1nnn(CC[C@@H]2C[C@@H]3CC[C@H]23)n1**

1: N4-N5-C6-C7 112°; N5-C6-C7-C8 -64°; C6-C7-C8-C9 180° | 0.0
2: N4-N5-C6-C7 -110°; N5-C6-C7-C8 59°; C6-C7-C8-C9 166° | 3.1
3: N4-N5-C6-C7 -111°; N5-C6-C7-C8 62°; C6-C7-C8-C9 -75° | 3.5
4: N4-N5-C6-C7 110°; N5-C6-C7-C8 -60°; C6-C7-C8-C9 -63° | 4.4
5: N4-N5-C6-C7 78°; N5-C6-C7-C8 61°; C6-C7-C8-C9 167° | 5.4

**Brc1nnn(CC[C@@H]2C[C@H]3CC[C@H]32)n1**

1: N4-N5-C6-C7 103°; N5-C6-C7-C8 -60°; C6-C7-C8-C9 -177° | 0.0
2: N4-N5-C6-C7 -78°; N5-C6-C7-C8 -57°; C6-C7-C8-C9 -177° | 0.5
3: N4-N5-C6-C7 110°; N5-C6-C7-C8 -60°; C6-C7-C8-C9 -66° | 2.1
4: N4-N5-C6-C7 111°; N5-C6-C7-C8 -61°; C6-C7-C8-C9 -72° | 3.1
5: N4-N5-C6-C7 76°; N5-C6-C7-C8 61°; C6-C7-C8-C9 173° | 3.5

**Brc1nnsc1/N=N/[C@@H]1CNCSC1**

1: S5-C6-N7-N8 -2°; N7-N8-C9-C10 -114°; N8 on C9 equatorial | 0.0
2: S5-C6-N7-N8 0°; N7-N8-C9-C10 112°; N8 on C9 equatorial | 2.4
3: S5-C6-N7-N8 -143°; N7-N8-C9-C10 114°; N8 on C9 equatorial | 18.5
4: S5-C6-N7-N8 -1°; N7-N8-C9-C10 -110° | 21.1
5: S5-C6-N7-N8 0°; N7-N8-C9-C10 116° | 23.9